Conformers, calculated (isolated molecules, atoms numbered as in the SMILES, hydrogens last, machine-learned potential, ±0.4 kJ/mol)

**CC1(O[C@H](CN)[C@@H](c2cn[nH]c2)[C@@H](O)OC#N)CCOCC1**

conformer: shape | ΔE (kJ/mol)
1: C1-C2-O3-C4 94°; C2-O3-C4-C5 -78°; O3-C4-C5-N6 -58°; C4-C5-N6-H29 60°; O3-C4-C7-C8 -175°; C1 on C2 axial; O3 on C2 equatorial | 0.00
2: C1-C2-O3-C4 -150°; C2-O3-C4-C5 -77°; O3-C4-C5-N6 -55°; C4-C5-N6-H29 -168°; O3-C4-C7-C8 -91°; C1 on C2 axial; O3 on C2 equatorial; hydrogen bond O14-H···N6 1.75 Å | 3.17
3: C1-C2-O3-C4 -159°; C2-O3-C4-C5 -94°; O3-C4-C5-N6 166°; C4-C5-N6-H29 -67°; O3-C4-C7-C8 69°; hydrogen bond O14-H···N6 1.66 Å | 5.54
4: C1-C2-O3-C4 -66°; C2-O3-C4-C5 -124°; O3-C4-C5-N6 170°; C4-C5-N6-H29 -75°; O3-C4-C7-C8 68°; hydrogen bond O14-H···N6 1.70 Å | 10.09
5: C1-C2-O3-C4 -35°; C2-O3-C4-C5 -70°; O3-C4-C5-N6 -61°; C4-C5-N6-H29 177°; O3-C4-C7-C8 -168°; C1 on C2 axial; O3 on C2 equatorial; hydrogen bond O14-H···O3 1.94 Å | 13.63

**C[C@]1(OC(F)(F)F)C[C@H](NCc2nnns2)[C@H]2OCN[C@@H]21**

1: C1-C2-O3-C4 56°; C2-O3-C4-F5 44°; C8-C9-N10-C11 177°; C9-N10-C11-C12 -83°; N10-C11-C12-N13 158° | 0.00
2: C1-C2-O3-C4 56°; C2-O3-C4-F5 -77°; C8-C9-N10-C11 68°; C9-N10-C11-C12 63°; N10-C11-C12-N13 39° | 4.42
3: C1-C2-O3-C4 55°; C2-O3-C4-F5 46°; C8-C9-N10-C11 -176°; C9-N10-C11-C12 -179°; N10-C11-C12-N13 -86° | 5.41
4: C1-C2-O3-C4 -47°; C2-O3-C4-F5 -42°; C8-C9-N10-C11 78°; C9-N10-C11-C12 -89°; N10-C11-C12-N13 142° | 6.99
5: C1-C2-O3-C4 -49°; C2-O3-C4-F5 -162°; C8-C9-N10-C11 -176°; C9-N10-C11-C12 -178°; N10-C11-C12-N13 -88° | 7.88

**C[C@]1(OC(F)(F)F)C[C@H](NCc2nnns2)[C@@H]2OCN[C@H]21**

1: C1-C2-O3-C4 -43°; C2-O3-C4-F5 -45°; C8-C9-N10-C11 170°; C9-N10-C11-C12 155°; N10-C11-C12-N13 158° | 0.00
2: C1-C2-O3-C4 -44°; C2-O3-C4-F5 77°; C8-C9-N10-C11 179°; C9-N10-C11-C12 -54°; N10-C11-C12-N13 -61° | 0.51
3: C1-C2-O3-C4 -88°; C2-O3-C4-F5 -80°; C8-C9-N10-C11 177°; C9-N10-C11-C12 -57°; N10-C11-C12-N13 -59° | 3.02
4: C1-C2-O3-C4 -43°; C2-O3-C4-F5 77°; C8-C9-N10-C11 171°; C9-N10-C11-C12 -68°; N10-C11-C12-N13 87° | 7.95
5: C1-C2-O3-C4 -44°; C2-O3-C4-F5 -164°; C8-C9-N10-C11 82°; C9-N10-C11-C12 -172°; N10-C11-C12-N13 135° | 8.84

**C[C@]1(OC(F)(F)F)C[C@@H](NCc2nnns2)[C@H]2OCN[C@H]21**

1: C1-C2-O3-C4 46°; C2-O3-C4-F5 41°; C8-C9-N10-C11 -57°; C9-N10-C11-C12 -169°; N10-C11-C12-N13 -159° | 0.00
2: C1-C2-O3-C4 -86°; C2-O3-C4-F5 164°; C8-C9-N10-C11 -58°; C9-N10-C11-C12 -75°; N10-C11-C12-N13 147° | 0.87
3: C1-C2-O3-C4 46°; C2-O3-C4-F5 -80°; C8-C9-N10-C11 -171°; C9-N10-C11-C12 -81°; N10-C11-C12-N13 -68° | 4.96
4: C1-C2-O3-C4 47°; C2-O3-C4-F5 -84°; C8-C9-N10-C11 -60°; C9-N10-C11-C12 76°; N10-C11-C12-N13 35° | 10.55
5: C1-C2-O3-C4 46°; C2-O3-C4-F5 40°; C8-C9-N10-C11 174°; C9-N10-C11-C12 61°; N10-C11-C12-N13 -79° | 10.84

**C[C@]1(OC(F)(F)F)C[C@H](S(N)(=O)=O)CN[C@H]1[N+](=O)[O-]**

1: C1-C2-O3-C4 -39°; C2-O3-C4-F5 -167°; C8-C9-S10-N11 64°; C9-S10-N11-H26 110°; N15-C16-N17-O18 -148°; C1 on C2 equatorial; O3 on C2 axial; S10 on C9 equatorial; N17 on C16 equatorial | 0.00
2: C1-C2-O3-C4 -39°; C2-O3-C4-F5 -167°; C8-C9-S10-N11 -62°; C9-S10-N11-H26 119°; N15-C16-N17-O18 33°; C1 on C2 equatorial; O3 on C2 axial; S10 on C9 equatorial; N17 on C16 equatorial | 1.70
3: C1-C2-O3-C4 3°; C2-O3-C4-F5 179°; C8-C9-S10-N11 -62°; C9-S10-N11-H26 118°; N15-C16-N17-O18 -149°; C1 on C2 equatorial; O3 on C2 axial; S10 on C9 equatorial; N17 on C16 equatorial | 5.26
4: C1-C2-O3-C4 37°; C2-O3-C4-F5 47°; C8-C9-S10-N11 158°; C9-S10-N11-H26 131°; N15-C16-N17-O18 -119°; C1 on C2 axial; O3 on C2 equatorial; S10 on C9 axial; N17 on C16 axial | 10.25
5: C1-C2-O3-C4 38°; C2-O3-C4-F5 47°; C8-C9-S10-N11 61°; C9-S10-N11-H26 107°; N15-C16-N17-O18 -107°; C1 on C2 axial; O3 on C2 equatorial; S10 on C9 axial; N17 on C16 axial | 13.99

**C[C@]1(OC(F)(F)F)C[C@H](S(N)(=O)=O)CN[C@@H]1[N+](=O)[O-]**

1: C1-C2-O3-C4 72°; C2-O3-C4-F5 -44°; C8-C9-S10-N11 -60°; C9-S10-N11-H26 119°; N15-C16-N17-O18 133°; C1 on C2 equatorial; O3 on C2 axial; S10 on C9 equatorial; N17 on C16 axial | 0.00
2: C1-C2-O3-C4 -37°; C2-O3-C4-F5 74°; C8-C9-S10-N11 176°; C9-S10-N11-H26 -111°; N15-C16-N17-O18 -50°; C1 on C2 equatorial; O3 on C2 axial; S10 on C9 equatorial; N17 on C16 axial | 0.29
3: C1-C2-O3-C4 73°; C2-O3-C4-F5 -163°; C8-C9-S10-N11 175°; C9-S10-N11-H26 122°; N15-C16-N17-O18 -48°; C1 on C2 equatorial; O3 on C2 axial; S10 on C9 equatorial; N17 on C16 axial | 1.74
4: C1-C2-O3-C4 -46°; C2-O3-C4-F5 76°; C8-C9-S10-N11 -69°; C9-S10-N11-H26 -121°; N15-C16-N17-O18 -43° | 14.02
5: C1-C2-O3-C4 -46°; C2-O3-C4-F5 -45°; C8-C9-S10-N11 174°; C9-S10-N11-H26 123°; N15-C16-N17-O18 139° | 14.50